Geometry and vibrations of N[C@H](C(=O)OCCc1ccccc1)C(F)(F)F, C11H12F3NO2 (computed, gas phase, Å, at the energy minimum):

Vibrational wavenumbers, cm⁻¹: 20, 27, 27, 36, 71, 87, 99, 169, 212, 246, 254, 297, 314, 319, 351, 360, 403, 411, 485, 507, 533, 559, 610, 629, 668, 712, 722, 764, 770, 804, 832, 840, 862, 908, 926, 934, 989, 1007, 1013, 1020, 1050, 1052, 1077, 1114, 1143, 1171, 1174, 1199, 1212, 1222, 1234, 1250, 1269, 1315, 1326, 1334, 1341, 1365, 1378, 1411, 1442, 1489, 1495, 1507, 1534, 1634, 1648, 1656, 1805, 3058, 3088, 3102, 3109, 3152, 3170, 3171, 3187, 3196, 3208, 3518, 3613
Zero-point energy: 587 kJ/mol
Entropy at 298.15 K (vibrations below 60 cm^-1 counted as 60): 536.3 J/(mol K)
Rotational constants (GHz): 1.261, 0.180, 0.173

29
N[C@H](C(=O)OCCc1ccccc1)C(F)(F)F C11H12F3NO2
H 3.8566 -0.9411 -3.8630
H -4.2987 1.5208 2.8535
H 0.3860 -0.0436 2.7411
C -1.3992 0.2767 1.5968
C -0.7834 -0.1711 0.3003
H 0.7315 1.3724 0.2721
C 1.6522 -0.0410 -1.5808
F 0.1830 -1.9437 -3.1165
F 1.9850 -2.8066 -2.3076
H -0.7596 1.7966 -0.5991
H -0.5908 0.7703 4.8580
H -3.3187 0.7039 0.7415
C -0.6398 0.3023 2.7665
F 1.8578 -2.3593 -4.4100
H -0.0655 -0.9717 0.4778
C -3.2722 1.1828 2.8327
O 0.4846 0.5970 -1.6344
C -1.1895 0.7603 3.9581
H -2.9369 1.5554 4.9205
H -1.5495 -0.5467 -0.3780
H 3.9231 -0.8962 -2.2175
N 3.5182 -0.4656 -3.0387
C -2.5079 1.2021 3.9937
C -0.0671 0.9937 -0.3618
O 2.2979 -0.2373 -0.5856
C 2.0815 -0.5235 -2.9579
C -2.7187 0.7235 1.6425
H 1.6244 0.1138 -3.7134
C 1.5156 -1.9242 -3.1905